## Enthalpies of homolysis (computed, isolated molecules, 298.15 K, some bonds left out, ±0.5 kcal/mol)

### C#CCC1C=C(O)C1

| bond | radicals formed | enthalpy of homolysis (kcal/mol) |
| --- | --- | --- |
| C-C | C#C[CH2] + OC1=C[CH]C1 | 73.1 |
| O-H | C#CCC1C=C([O])C1 + hydrogen atom ([H]) | 80.1 |
| C-H | C#C[CH]C1C=C(O)C1 + hydrogen atom ([H]) | 88.8 |
| C-H | C#CCC1[CH]C(O)=C1 + hydrogen atom ([H]) | 92.1 |
| C-H | C#CC[C]1C=C(O)C1 + hydrogen atom ([H]) | 94.5 |
| C-O | C#CCC1C=[C]C1 + hydroxyl radical ([OH]) | 113.9 |
| C-H | C#CCC1[C]=C(O)C1 + hydrogen atom ([H]) | 114.0 |
| C-C | [C]#C + [CH2]C1C=C(O)C1 | 125.0 |
| C-H | [C]#CCC1C=C(O)C1 + hydrogen atom ([H]) | 133.2 |

### CC(C)(C)C=C=CO

| bond | radicals formed | enthalpy of homolysis (kcal/mol) |
| --- | --- | --- |
| C-C | methyl radical ([CH3]) + C[C](C)C=C=CO | 73.4 |
| C-C | tert-butyl radical (C[C](C)C) + [CH]=C=CO | 74.6 |
| O-H | CC(C)(C)C=C=C[O] + hydrogen atom ([H]) | 83.9 |
| C-O | [CH]=C=CC(C)(C)C + hydroxyl radical ([OH]) | 84.7 |
| C-H | CC(C)(C)[C]=C=CO + hydrogen atom ([H]) | 85.9 |
| C-H | CC(C)(C)C=C=[C]O + hydrogen atom ([H]) | 97.4 |
| C-H | [CH2]C(C)(C)C=C=CO + hydrogen atom ([H]) | 102.2 |

### C=Cc1ncno1

| bond | radicals formed | enthalpy of homolysis (kcal/mol) |
| --- | --- | --- |
| C-H | [CH]=Cc1ncno1 + hydrogen atom ([H]) | 113.1 |
| C-H | C=Cc1n[c]no1 + hydrogen atom ([H]) | 118.9 |
| C-C | vinyl radical ([CH]=C) + [c]1ncno1 | 125.8 |